Enthalpies of homolysis, computed (isolated molecules, 298.15 K, ±0.4 kcal/mol)

C=CCCOCCC#N

| bond | radicals formed | enthalpy of homolysis (kcal/mol) |
| --- | --- | --- |
| C-C | [CH2]C=C (allyl radical) + [CH2]OCCC#N | 72.9 |
| C-C | [CH2]OCCC=C + [CH2]C#N | 80.2 |
| C-O | C=CCC[O] + [CH2]CC#N | 86.9 |
| C-H | C=C[CH]COCCC#N + [H] (hydrogen atom) | 87.0 |
| C-O | [CH2]CC=C + N#CCC[O] | 87.1 |
| C-H | C=CCCOC[CH]C#N + [H] (hydrogen atom) | 94.2 |
| C-H | C=CCCO[CH]CC#N + [H] (hydrogen atom) | 96.0 |
| C-H | C=CC[CH]OCCC#N + [H] (hydrogen atom) | 96.0 |
| C-C | [CH]=C (vinyl radical) + [CH2]COCCC#N | 101.1 |
| C-H | C=[C]CCOCCC#N + [H] (hydrogen atom) | 108.1 |
| C-H | [CH]=CCCOCCC#N + [H] (hydrogen atom) | 111.2 |
| C-C | [CH2]COCCC=C + [C]#N | 121.3 |

O=CCC=S

| bond | radicals formed | enthalpy of homolysis (kcal/mol) |
| --- | --- | --- |
| C-C | [CH]=O (formyl radical) + [CH2]C=S | 62.1 |
| C-C | [CH2]C=O + [CH]=S | 76.3 |
| C-H | O=C[CH]C=S + [H] (hydrogen atom) | 78.5 |
| C-H | O=[C]CC=S + [H] (hydrogen atom) | 88.8 |
| C-H | O=CC[C]=S + [H] (hydrogen atom) | 91.1 |